**Conformers, computed (isolated molecules, atoms numbered as in the SMILES, hydrogens last, ±0.1 kcal/mol)**

**CC(=O)c1snc(C)c1C(F)(F)F**

| conformer | shape | relative energy (kcal/mol) |
| --- | --- | --- |
| 1 | C1-C2-C4-S5 -162°; C7-C9-C10-F11 -129° | 0.00 |
| 2 | C1-C2-C4-S5 0°; C7-C9-C10-F11 -119° | 0.70 |

19
CC(=O)c1snc(C)c1C(F)(F)F conformer 1, 0.00 kcal/mol
C -0.70 0.72 2.72
C 0.52 -0.04 2.27
O 1.38 -0.39 3.06
C 0.70 -0.45 0.85
S 1.84 -1.68 0.57
N 1.61 -1.76 -1.04
C 0.70 -0.88 -1.43
C 0.37 -0.82 -2.89
C 0.15 -0.09 -0.37
C -0.86 0.99 -0.56
F -0.49 2.13 0.03
F -1.06 1.28 -1.85
F -2.06 0.66 -0.06
H -1.60 0.25 2.34
H -0.67 1.74 2.33
H -0.70 0.74 3.80
H -0.70 -0.94 -3.06
H 0.66 0.14 -3.32
H 0.90 -1.62 -3.39

19
CC(=O)c1snc(C)c1C(F)(F)F conformer 2, 0.70 kcal/mol
C 0.43 0.05 3.31
C -0.11 -0.56 2.04
O -0.76 -1.58 2.04
C 0.20 0.17 0.77
S 1.10 1.61 0.76
N 1.05 1.83 -0.85
C 0.37 0.85 -1.43
C 0.22 0.90 -2.92
C -0.14 -0.13 -0.53
C -0.95 -1.34 -0.94
F -2.17 -1.33 -0.39
F -0.35 -2.48 -0.60
F -1.12 -1.37 -2.27
H 0.12 -0.57 4.15
H 1.52 0.10 3.28
H 0.05 1.06 3.44
H 0.64 0.02 -3.39
H 0.74 1.79 -3.28
H -0.83 0.96 -3.21

**COC(=O)N1[C@H]2[C@H]3CCCC[C@H]3N[C@H]2C[C@H]1C(N)=O**

| conformer | shape | relative energy (kcal/mol) |
| --- | --- | --- |
| 1 | C1-O2-C3-O4 1°; O2-C3-N5-C6 0°; C15-C16-C17-N18 -170°; C16-C17-N18-H39 -11°; C6 on C7 equatorial; N13 on C12 axial; hydrogen bond N13-H···O19 2.23 Å; hydrogen bond N18-H···O4 2.01 Å | 0.00 |
| 2 | C1-O2-C3-O4 2°; O2-C3-N5-C6 -1°; C15-C16-C17-N18 -170°; C16-C17-N18-H39 -172°; hydrogen bond N13-H···O19 2.13 Å; hydrogen bond N18-H···O4 2.02 Å | 2.30 |
| 3 | C1-O2-C3-O4 1°; O2-C3-N5-C6 171°; C15-C16-C17-N18 143°; C16-C17-N18-H39 -10° | 6.53 |
| 4 | C1-O2-C3-O4 -5°; O2-C3-N5-C6 166°; C15-C16-C17-N18 -111°; C16-C17-N18-H39 -25°; C6 on C7 equatorial; N13 on C12 axial | 7.44 |

**COC(=O)N1[C@H]2[C@H]3CCCC[C@H]3N[C@@H]2C[C@H]1C(N)=O**

| conformer | shape | relative energy (kcal/mol) |
| --- | --- | --- |
| 1 | C1-O2-C3-O4 2°; O2-C3-N5-C6 -16°; C15-C16-C17-N18 -176°; C16-C17-N18-H39 -9°; C6 on C7 equatorial; N13 on C12 axial; hydrogen bond N18-H···O4 1.97 Å | 0.00 |
| 2 | C1-O2-C3-O4 2°; O2-C3-N5-C6 -17°; C15-C16-C17-N18 -176°; C16-C17-N18-H39 -174°; hydrogen bond N18-H···O4 1.99 Å | 1.46 |
| 3 | C1-O2-C3-O4 3°; O2-C3-N5-C6 -16°; C15-C16-C17-N18 -175°; C16-C17-N18-H39 -174°; hydrogen bond N18-H···O4 1.98 Å | 2.34 |
| 4 | C1-O2-C3-O4 1°; O2-C3-N5-C6 165°; C15-C16-C17-N18 -178°; C16-C17-N18-H39 -173°; C6 on C7 equatorial; N13 on C12 axial | 3.21 |

**O=C(O)c1ccc(NC[C@]23CCCC[C@@H]2NCOC3)cc1**

| conformer | shape | relative energy (kcal/mol) |
| --- | --- | --- |
| 1 | O1-C2-O3-H22 0°; O1-C2-C4-C5 179°; C6-C7-N8-C9 167°; C7-N8-C9-C10 174°; N8-C9-C10-C11 -56°; C9 on C10 axial; C19 on C10 equatorial; N16 on C15 equatorial; C9 on C10 axial; C11 on C10 equatorial; C14 on C15 equatorial | 0.00 |
| 2 | O1-C2-O3-H22 0°; O1-C2-C4-C5 -1°; C6-C7-N8-C9 163°; C7-N8-C9-C10 -111°; N8-C9-C10-C11 117°; C9 on C10 axial; C19 on C10 equatorial; N16 on C15 equatorial; C9 on C10 axial; C11 on C10 equatorial; C14 on C15 equatorial; hydrogen bond N8-H···N16 2.17 Å | 1.28 |
| 3 | O1-C2-O3-H22 0°; O1-C2-C4-C5 180°; C6-C7-N8-C9 23°; C7-N8-C9-C10 -113°; N8-C9-C10-C11 71°; C9 on C10 axial; C19 on C10 equatorial; N16 on C15 equatorial; C9 on C10 axial; C11 on C10 equatorial; C14 on C15 equatorial | 1.51 |
| 4 | O1-C2-O3-H22 0°; O1-C2-C4-C5 0°; C6-C7-N8-C9 167°; C7-N8-C9-C10 -168°; N8-C9-C10-C11 173°; hydrogen bond N8-H···N16 2.05 Å | 3.82 |
| 5 | O1-C2-O3-H22 0°; O1-C2-C4-C5 -179°; C6-C7-N8-C9 -164°; C7-N8-C9-C10 -177°; N8-C9-C10-C11 -59° | 4.54 |

**C=CN1CCC(C(=O)O)CC1**

| conformer | shape | relative energy (kcal/mol) |
| --- | --- | --- |
| 1 | C1-C2-N3-C4 143°; C5-C6-C7-O8 8°; C6-C7-O9-H20 -179° | 0.00 |
| 2 | C1-C2-N3-C4 142°; C5-C6-C7-O8 112°; C6-C7-O9-H20 179° | 0.03 |
| 3 | C1-C2-N3-C4 -143°; C5-C6-C7-O8 -11°; C6-C7-O9-H20 178° | 0.62 |
| 4 | C1-C2-N3-C4 -12°; C5-C6-C7-O8 128°; C6-C7-O9-H20 -178° | 1.40 |
| 5 | C1-C2-N3-C4 -10°; C5-C6-C7-O8 -6°; C6-C7-O9-H20 179° | 5.16 |

**NC(=O)c1ccc(CO)cc1CC(=O)[C@H]1CCC[C@H]2CNN[C@H]21**

| conformer | shape | relative energy (kcal/mol) |
| --- | --- | --- |
| 1 | H24-N1-C2-O3 -157°; N1-C2-C4-C5 41°; C6-C7-C8-O9 166°; C7-C8-O9-H30 175°; C10-C11-C12-C13 -123°; C13 on C15 equatorial; C20 on C19 equatorial; N22 on C23 axial; hydrogen bond N22-H···O3 2.10 Å | 0.00 |
| 2 | H24-N1-C2-O3 -156°; N1-C2-C4-C5 37°; C6-C7-C8-O9 -149°; C7-C8-O9-H30 45°; C10-C11-C12-C13 -96°; C13 on C15 axial; C20 on C19 axial; N22 on C23 equatorial | 0.56 |
| 3 | H24-N1-C2-O3 7°; N1-C2-C4-C5 -35°; C6-C7-C8-O9 -145°; C7-C8-O9-H30 57°; C10-C11-C12-C13 -94°; C13 on C15 equatorial; C20 on C19 equatorial; N22 on C23 axial; hydrogen bond N22-H···O3 2.05 Å | 0.82 |
| 4 | H24-N1-C2-O3 164°; N1-C2-C4-C5 -33°; C6-C7-C8-O9 44°; C7-C8-O9-H30 58°; C10-C11-C12-C13 -94°; C13 on C15 equatorial; C20 on C19 equatorial; N22 on C23 axial; hydrogen bond N22-H···O3 2.06 Å | 1.09 |
| 5 | H24-N1-C2-O3 7°; N1-C2-C4-C5 -35°; C6-C7-C8-O9 138°; C7-C8-O9-H30 -58°; C10-C11-C12-C13 -94°; C13 on C15 equatorial; C20 on C19 equatorial; N22 on C23 axial; hydrogen bond N22-H···O3 2.05 Å | 1.21 |